Calculated bond dissociation enthalpy by substituent (gas phase, 298.15 K, ±2 kJ/mol)

substituent: molecule, product, bond dissociation enthalpy (kJ/mol)
H: CNC(=O)NCS(C)(=O)=O, CNC(=O)[N]CS(C)(=O)=O + [H], 439.6
methyl: CCNC(=O)NCS(C)(=O)=O, CCNC(=O)[N]CS(C)(=O)=O + [H], 439.7
cyclopropyl: CS(=O)(=O)CNC(=O)NCC1CC1, CS(=O)(=O)C[N]C(=O)NCC1CC1 + [H], 440.9
methoxycarbonyl: COC(=O)CNC(=O)NCS(C)(=O)=O, COC(=O)CNC(=O)[N]CS(C)(=O)=O + [H], 441.3
vinyl: C=CCNC(=O)NCS(C)(=O)=O, C=CCNC(=O)[N]CS(C)(=O)=O + [H], 441.4
ethynyl: C#CCNC(=O)NCS(C)(=O)=O, C#CCNC(=O)[N]CS(C)(=O)=O + [H], 442.8
amino: CS(=O)(=O)CNC(=O)NCN, CS(=O)(=O)C[N]C(=O)NCN + [H], 443.1
mercapto: CS(=O)(=O)CNC(=O)NCS, CS(=O)(=O)C[N]C(=O)NCS + [H], 443.4
acetyl: CC(=O)CNC(=O)NCS(C)(=O)=O, CC(=O)CNC(=O)[N]CS(C)(=O)=O + [H], 443.8
formyl: CS(=O)(=O)CNC(=O)NCC=O, CS(=O)(=O)C[N]C(=O)NCC=O + [H], 443.8
carbamoyl: CS(=O)(=O)CNC(=O)NCC(N)=O, CS(=O)(=O)C[N]C(=O)NCC(N)=O + [H], 444.3
trifluoromethyl: CS(=O)(=O)CNC(=O)NCC(F)(F)F, CS(=O)(=O)C[N]C(=O)NCC(F)(F)F + [H], 444.8
cyano: CS(=O)(=O)CNC(=O)NCC#N, CS(=O)(=O)C[N]C(=O)NCC#N + [H], 445.7
bromo: CS(=O)(=O)CNC(=O)NCBr, CS(=O)(=O)C[N]C(=O)NCBr + [H], 445.7
chloro: CS(=O)(=O)CNC(=O)NCCl, CS(=O)(=O)C[N]C(=O)NCCl + [H], 446.3
fluoro: CS(=O)(=O)CNC(=O)NCF, CS(=O)(=O)C[N]C(=O)NCF + [H], 447.2
acetoxy: CC(=O)OCNC(=O)NCS(C)(=O)=O, CC(=O)OCNC(=O)[N]CS(C)(=O)=O + [H], 447.5
hydroxy: CS(=O)(=O)CNC(=O)NCO, CS(=O)(=O)C[N]C(=O)NCO + [H], 448.7
methoxy: COCNC(=O)NCS(C)(=O)=O, COCNC(=O)[N]CS(C)(=O)=O + [H], 453.7
aminomethyl: CS(=O)(=O)CNC(=O)NCCN, CS(=O)(=O)C[N]C(=O)NCCN + [H], 453.9

vinyl: C=Cc1ccc2c(C(C)(C)C)c[nH]c2c1, C=Cc1ccc2c(C(C)(C)C)[c][nH]c2c1 + [H], 495.3
methylthio: CSc1ccc2c(C(C)(C)C)c[nH]c2c1, CSc1ccc2c(C(C)(C)C)[c][nH]c2c1 + [H], 495.8
aminomethyl: CC(C)(C)c1c[nH]c2cc(CN)ccc12, CC(C)(C)c1[c][nH]c2cc(CN)ccc12 + [H], 495.9
acetyl: CC(=O)c1ccc2c(C(C)(C)C)c[nH]c2c1, CC(=O)c1ccc2c(C(C)(C)C)[c][nH]c2c1 + [H], 496.2
isopropyl: CC(C)c1ccc2c(C(C)(C)C)c[nH]c2c1, CC(C)c1ccc2c(C(C)(C)C)[c][nH]c2c1 + [H], 496.2
methyl: Cc1ccc2c(C(C)(C)C)c[nH]c2c1, Cc1ccc2c(C(C)(C)C)[c][nH]c2c1 + [H], 496.4
carbamoyl: CC(C)(C)c1c[nH]c2cc(C(N)=O)ccc12, CC(C)(C)c1[c][nH]c2cc(C(N)=O)ccc12 + [H], 496.5
carboxy: CC(C)(C)c1c[nH]c2cc(C(=O)O)ccc12, CC(C)(C)c1[c][nH]c2cc(C(=O)O)ccc12 + [H], 496.5
amino: CC(C)(C)c1c[nH]c2cc(N)ccc12, CC(C)(C)c1[c][nH]c2cc(N)ccc12 + [H], 496.6
acetoxy: CC(=O)Oc1ccc2c(C(C)(C)C)c[nH]c2c1, CC(=O)Oc1ccc2c(C(C)(C)C)[c][nH]c2c1 + [H], 496.7
ethynyl: C#Cc1ccc2c(C(C)(C)C)c[nH]c2c1, C#Cc1ccc2c(C(C)(C)C)[c][nH]c2c1 + [H], 496.7
mercapto: CC(C)(C)c1c[nH]c2cc(S)ccc12, CC(C)(C)c1[c][nH]c2cc(S)ccc12 + [H], 496.9
methylsulfonyl: CC(C)(C)c1c[nH]c2cc(S(C)(=O)=O)ccc12, CC(C)(C)c1[c][nH]c2cc(S(C)(=O)=O)ccc12 + [H], 496.9
chloro: CC(C)(C)c1c[nH]c2cc(Cl)ccc12, CC(C)(C)c1[c][nH]c2cc(Cl)ccc12 + [H], 497.0
hydroxy: CC(C)(C)c1c[nH]c2cc(O)ccc12, CC(C)(C)c1[c][nH]c2cc(O)ccc12 + [H], 497.0
bromo: CC(C)(C)c1c[nH]c2cc(Br)ccc12, CC(C)(C)c1[c][nH]c2cc(Br)ccc12 + [H], 497.1
trifluoromethyl: CC(C)(C)c1c[nH]c2cc(C(F)(F)F)ccc12, CC(C)(C)c1[c][nH]c2cc(C(F)(F)F)ccc12 + [H], 497.2
fluoro: CC(C)(C)c1c[nH]c2cc(F)ccc12, CC(C)(C)c1[c][nH]c2cc(F)ccc12 + [H], 497.3
cyano: CC(C)(C)c1c[nH]c2cc(C#N)ccc12, CC(C)(C)c1[c][nH]c2cc(C#N)ccc12 + [H], 497.5
nitro: CC(C)(C)c1c[nH]c2cc([N+](=O)[O-])ccc12, CC(C)(C)c1[c][nH]c2cc([N+](=O)[O-])ccc12 + [H], 497.5

dihydroxyboryl: CC(=O)NCC(=O)N(C)CB(O)O, CC(=O)N[CH]C(=O)N(C)CB(O)O + [H], 351.8
chloro: CC(=O)NCC(=O)N(C)CCl, CC(=O)N[CH]C(=O)N(C)CCl + [H], 352.3
trifluoromethyl: CC(=O)NCC(=O)N(C)CC(F)(F)F, CC(=O)N[CH]C(=O)N(C)CC(F)(F)F + [H], 352.4
fluoro: CC(=O)NCC(=O)N(C)CF, CC(=O)N[CH]C(=O)N(C)CF + [H], 353.9
tert-butyl: CC(=O)NCC(=O)N(C)CC(C)(C)C, CC(=O)N[CH]C(=O)N(C)CC(C)(C)C + [H], 354.2
dimethylamino: CC(=O)NCC(=O)N(C)CN(C)C, CC(=O)N[CH]C(=O)N(C)CN(C)C + [H], 354.4
vinyl: C=CCN(C)C(=O)CNC(C)=O, C=CCN(C)C(=O)[CH]NC(C)=O + [H], 354.8
ethynyl: C#CCN(C)C(=O)CNC(C)=O, C#CCN(C)C(=O)[CH]NC(C)=O + [H], 354.8
formyl: CC(=O)NCC(=O)N(C)CC=O, CC(=O)N[CH]C(=O)N(C)CC=O + [H], 354.9
phenyl: CC(=O)NCC(=O)N(C)Cc1ccccc1, CC(=O)N[CH]C(=O)N(C)Cc1ccccc1 + [H], 355.1
acetamido: CC(=O)NCC(=O)N(C)CNC(C)=O, CC(=O)N[CH]C(=O)N(C)CNC(C)=O + [H], 355.1
carboxy: CC(=O)NCC(=O)N(C)CC(=O)O, CC(=O)N[CH]C(=O)N(C)CC(=O)O + [H], 355.2
ethyl: CCCN(C)C(=O)CNC(C)=O, CCCN(C)C(=O)[CH]NC(C)=O + [H], 355.3
benzyl: CC(=O)NCC(=O)N(C)CCc1ccccc1, CC(=O)N[CH]C(=O)N(C)CCc1ccccc1 + [H], 355.4
isopropyl: CC(=O)NCC(=O)N(C)CC(C)C, CC(=O)N[CH]C(=O)N(C)CC(C)C + [H], 355.5
acetyl: CC(=O)CN(C)C(=O)CNC(C)=O, CC(=O)CN(C)C(=O)[CH]NC(C)=O + [H], 355.6
cyclobutyl: CC(=O)NCC(=O)N(C)CC1CCC1, CC(=O)N[CH]C(=O)N(C)CC1CCC1 + [H], 355.6
aminomethyl: CC(=O)NCC(=O)N(C)CCN, CC(=O)N[CH]C(=O)N(C)CCN + [H], 356.2
hydroxy: CC(=O)NCC(=O)N(C)CO, CC(=O)N[CH]C(=O)N(C)CO + [H], 356.9
hydroxymethyl: CC(=O)NCC(=O)N(C)CCO, CC(=O)N[CH]C(=O)N(C)CCO + [H], 360.7